**Bond strengths (calculated, isolated molecules, 298.15 K, ±0.02 eV)**

2-azidocarbonylfuran, [N-]=[N+]=NC(=O)c1ccco1:

bond: radicals formed | bond dissociation enthalpy (eV)
- C-H: [N-]=[N+]=NC(=O)c1[c]cco1 + hydrogen atom, [H] | 5.237
- C-H: [N-]=[N+]=NC(=O)c1c[c]co1 + hydrogen atom, [H] | 5.222
- C-H: [N-]=[N+]=NC(=O)c1cc[c]o1 + hydrogen atom, [H] | 5.208
- C-C: [N-]=[N+]=N[C]=O + [c]1ccco1 | 4.799
- C-N: [N]=[N+]=[N-] + O=[C]c1ccco1 | 3.390

[N-]=[N+]=Nc1ccc([N+](=O)[O-])o1:

- C-H: [N-]=[N+]=Nc1c[c]c([N+](=O)[O-])o1 + hydrogen atom, [H] | 5.304
- C-H: [N-]=[N+]=Nc1[c]cc([N+](=O)[O-])o1 + hydrogen atom, [H] | 5.300
- C-N: [N]=[N+]=[N-] + O=[N+]([O-])c1cc[c]o1 | 4.106
- C-N: [N-]=[N+]=Nc1cc[c]o1 + O=[N+][O-] | 3.309

2-azidofuran, [N-]=[N+]=Nc1ccco1:

- C-H: [N-]=[N+]=Nc1[c]cco1 + hydrogen atom, [H] | 5.273
- C-H: [N-]=[N+]=Nc1cc[c]o1 + hydrogen atom, [H] | 5.239
- C-H: [N-]=[N+]=Nc1c[c]co1 + hydrogen atom, [H] | 5.208
- C-N: [N]=[N+]=[N-] + [c]1ccco1 | 4.071